Bond dissociation enthalpies of FC1CSCN1 (computed, isolated molecules, 298.15 K, ±0.4 kcal/mol):

bond: radicals formed | bond dissociation enthalpy (kcal/mol)
C-F: fluorine atom, [F] + [CH]1CSCN1 | 113.1
C-H: F[C]1CSCN1 + hydrogen atom, [H] | 98.7
C-H: FC1[CH]SCN1 + hydrogen atom, [H] | 91.4
C-H: FC1CS[CH]N1 + hydrogen atom, [H] | 89.6
N-H: FC1CSC[N]1 + hydrogen atom, [H] | 98.5